Calculated enthalpies of isomers of C15H21N4OP (gas phase, 298.15 K, ±0.3 kcal/mol)

isomer: enthalpy above the lowest of these (kcal/mol)
CP(C)[C@@H]1CCCN[C@H]1NC(=O)c1cccc2nc[nH]c12: 4.1
CP(C)[C@@H]1CCCN[C@@H]1NC(=O)c1cccc2nc[nH]c12: 0.0